## Calculated bond dissociation enthalpies (isolated molecules, 298.15 K, some bonds left out, machine-learned potential, ±0.02 eV)

### CSCNCC1CC1

bond: radicals formed, bond dissociation enthalpy (eV)
- C-S: C[S] + [CH2]NCC1CC1, 2.865
- C-S: [CH3] + [S]CNCC1CC1, 3.129
- C-N: [CH2]SC + [NH]CC1CC1, 3.294
- C-N: CSC[NH] + [CH2]C1CC1, 3.486
- C-H: CS[CH]NCC1CC1 + [H], 3.848
- C-H: CSCN[CH]C1CC1 + [H], 3.966
- C-C: [CH2]NCSC + [CH]1CC1, 3.973
- C-H: [CH2]SCNCC1CC1 + [H], 4.085
- N-H: CSC[N]CC1CC1 + [H], 4.106
- C-H: CSCNC[C]1CC1 + [H], 4.655
- C-H: CSCNCC1[CH]C1 + [H], 4.726

### CSCNCC=O

- C-S: C[S] + [CH2]NCC=O, 2.932
- C-S: [CH3] + O=CCNC[S], 3.221
- C-H: CSCN[CH]C=O + [H], 3.276
- C-N: CSC[NH] + [CH2]C=O, 3.354
- C-N: [CH2]SC + [NH]CC=O, 3.367
- C-C: [CH2]NCSC + [CH]=O, 3.368
- C-H: CSCNC[C]=O + [H], 3.875
- C-H: CS[CH]NCC=O + [H], 3.933
- C-H: [CH2]SCNCC=O + [H], 4.078
- N-H: CSC[N]CC=O + [H], 4.218

### CSCNCCc1ccccc1

- C-S: C[S] + [CH2]NCCc1ccccc1, 2.934
- C-C: [CH2]NCSC + [CH2]c1ccccc1, 3.163
- C-S: [CH3] + [S]CNCCc1ccccc1, 3.221
- C-N: [CH2]SC + [NH]CCc1ccccc1, 3.401
- C-N: CSC[NH] + [CH2]Cc1ccccc1, 3.729
- C-H: CS[CH]NCCc1ccccc1 + [H], 3.893
- C-H: CSCNC[CH]c1ccccc1 + [H], 3.973
- C-H: CSCN[CH]Cc1ccccc1 + [H], 4.009
- C-H: [CH2]SCNCCc1ccccc1 + [H], 4.079
- N-H: CSC[N]CCc1ccccc1 + [H], 4.145
- C-C: [CH2]CNCSC + [c]1ccccc1, 4.542
- C-H: CSCNCCc1c[c]ccc1 + [H], 4.881
- C-H: CSCNCCc1[c]cccc1 + [H], 4.884
- C-H: CSCNCCc1cc[c]cc1 + [H], 4.899

### CSCNCN

- C-S: C[S] + [CH2]NCN, 2.930
- C-S: [CH3] + NCNC[S], 3.209
- C-N: [CH2]SC + [NH]CN, 3.313
- C-N: CSC[NH] + [CH2]N, 3.448
- C-N: [CH2]NCSC + [NH2], 3.568
- C-H: CS[CH]NCN + [H], 3.869
- C-H: CSCN[CH]N + [H], 4.038
- C-H: [CH2]SCNCN + [H], 4.103
- N-H: CSC[N]CN + [H], 4.136
- N-H: CSCNC[NH] + [H], 4.373

### CSCNCN(C)C

- C-S: C[S] + [CH2]NCN(C)C, 2.903
- C-S: [CH3] + CN(C)CNC[S], 3.078
- C-N: [CH2]NCSC + C[N]C, 3.266
- C-N: [CH2]SC + CN(C)C[NH], 3.331
- C-N: CSC[NH] + [CH2]N(C)C, 3.370
- C-N: C[N]CNCSC + [CH3], 3.448
- C-H: CS[CH]NCN(C)C + [H], 3.884
- C-H: CSCN[CH]N(C)C + [H], 3.964
- C-H: [CH2]N(C)CNCSC + [H], 4.021
- C-H: [CH2]SCNCN(C)C + [H], 4.049
- N-H: CSC[N]CN(C)C + [H], 4.171

### CSCNCNC(C)=O

- C-S: [CH3] + CC(=O)NCNC[S], 3.245
- C-N: [CH2]SC + CC(=O)NC[NH], 3.404
- C-N: CSC[NH] + [CH2]NC(C)=O, 3.506
- C-C: CSCNCN[C]=O + [CH3], 3.832
- C-H: CS[CH]NCNC(C)=O + [H], 3.858
- C-N: [CH2]NCSC + CC([NH])=O, 4.018
- C-H: [CH2]SCNCNC(C)=O + [H], 4.090
- C-H: CSCN[CH]NC(C)=O + [H], 4.098
- C-N: CSCNC[NH] + C[C]=O, 4.235
- N-H: CSC[N]CNC(C)=O + [H], 4.240
- C-H: [CH2]C(=O)NCNCSC + [H], 4.262

### CSCNCO

- C-S: C[S] + [CH2]NCO, 2.876
- C-S: [CH3] + OCNC[S], 3.191
- C-N: [CH2]SC + [NH]CO, 3.347
- C-N: CSC[NH] + [CH2]O, 3.692
- C-H: CS[CH]NCO + [H], 3.883
- C-O: [CH2]NCSC + [OH], 3.997
- C-H: [CH2]SCNCO + [H], 4.061
- C-H: CSCN[CH]O + [H], 4.080
- N-H: CSC[N]CO + [H], 4.204
- O-H: CSCNC[O] + [H], 4.587

### CSCNCOC(C)=O

- C-S: C[S] + [CH2]NCOC(C)=O, 2.898
- C-S: [CH3] + CC(=O)OCNC[S], 3.164
- C-N: [CH2]SC + CC(=O)OC[NH], 3.466
- C-O: [CH2]NCSC + CC([O])=O, 3.777
- C-N: CSC[NH] + [CH2]OC(C)=O, 3.819
- C-H: CS[CH]NCOC(C)=O + [H], 3.898
- C-C: CSCNCO[C]=O + [CH3], 4.046
- C-H: [CH2]SCNCOC(C)=O + [H], 4.081
- C-H: CSCN[CH]OC(C)=O + [H], 4.258
- C-H: [CH2]C(=O)OCNCSC + [H], 4.269
- N-H: CSC[N]COC(C)=O + [H], 4.329
- C-O: CSCNC[O] + C[C]=O, 4.370